**Proton affinities of NC(=O)c1nnsn1, calculated (gas phase, 298.15 K, ±1.9 kJ/mol)**

| ion formed | atom | proton affinity (kJ/mol) |
| --- | --- | --- |
| NC(=[OH+])c1nnsn1 | O | 849.6 |
| NC(=O)c1nsn[nH+]1 | N | 834.5 |
| NC(=O)c1nns[nH+]1 | N | 789.5 |
| NC(=O)c1n[nH+]sn1 | N | 772.3 |